Conformers, calculated (isolated molecules, atoms numbered as in the SMILES, hydrogens last, ±0.004 eV)

**CC(C)CC(=O)O**

conformer	shape	ΔE (eV)
1	C1-C2-C4-C5 68°; C2-C4-C5-O6 17°; C4-C5-O7-H17 -178°	0.000
2	C1-C2-C4-C5 58°; C2-C4-C5-O6 -115°; C4-C5-O7-H17 -179°	0.019
3	C1-C2-C4-C5 -63°; C2-C4-C5-O6 -1°; C4-C5-O7-H17 -180°	0.051
4	C1-C2-C4-C5 -67°; C2-C4-C5-O6 79°; C4-C5-O7-H17 178°	0.057
5	C1-C2-C4-C5 69°; C2-C4-C5-O6 12°; C4-C5-O7-H17 2°	0.207

**C#CCS(=O)(=O)NCNC(C)=O**

conformer	shape	ΔE (eV)
1	C2-C3-S4-O5 -172°; C3-S4-N7-C8 106°; S4-N7-C8-N9 72°; N7-C8-N9-C10 65°; C8-N9-C10-C11 -173°	0.000
2	C2-C3-S4-O5 -175°; C3-S4-N7-C8 -109°; S4-N7-C8-N9 -69°; N7-C8-N9-C10 -65°; C8-N9-C10-C11 170°	0.044
3	C2-C3-S4-O5 164°; C3-S4-N7-C8 75°; S4-N7-C8-N9 -78°; N7-C8-N9-C10 -68°; C8-N9-C10-C11 -178°	0.044
4	C2-C3-S4-O5 -68°; C3-S4-N7-C8 -109°; S4-N7-C8-N9 -70°; N7-C8-N9-C10 -66°; C8-N9-C10-C11 174°	0.078

**COc1ccc(C/C(O)=C\CF)cc1**

conformer	shape	ΔE (eV)
1	C1-O2-C3-C4 -178°; C5-C6-C7-C8 69°; C6-C7-C8-O9 56°; C7-C8-O9-H22 -20°; C8-C10-C11-F12 88°	0.000
2	C1-O2-C3-C4 0°; C5-C6-C7-C8 68°; C6-C7-C8-O9 58°; C7-C8-O9-H22 -20°; C8-C10-C11-F12 88°	0.002
3	C1-O2-C3-C4 179°; C5-C6-C7-C8 62°; C6-C7-C8-O9 54°; C7-C8-O9-H22 -18°; C8-C10-C11-F12 -95°	0.020
4	C1-O2-C3-C4 0°; C5-C6-C7-C8 117°; C6-C7-C8-O9 85°; C7-C8-O9-H22 -177°; C8-C10-C11-F12 -107°	0.023
5	C1-O2-C3-C4 0°; C5-C6-C7-C8 60°; C6-C7-C8-O9 52°; C7-C8-O9-H22 -18°; C8-C10-C11-F12 -94°	0.027

**ONc1cc(F)cc(COc2cnc3ocnc3n2)c1C(F)(F)F**

conformer	shape	ΔE (eV)
1	H25-O1-N2-C3 120°; O1-N2-C3-C4 -20°; C7-C8-C9-O10 -20°; C8-C9-O10-C11 -76°; C9-O10-C11-C12 179°	0.000
2	H25-O1-N2-C3 -119°; O1-N2-C3-C4 18°; C7-C8-C9-O10 120°; C8-C9-O10-C11 -75°; C9-O10-C11-C12 171°	0.003
3	H25-O1-N2-C3 122°; O1-N2-C3-C4 -20°; C7-C8-C9-O10 3°; C8-C9-O10-C11 83°; C9-O10-C11-C12 -180°	0.010
4	H25-O1-N2-C3 -121°; O1-N2-C3-C4 18°; C7-C8-C9-O10 115°; C8-C9-O10-C11 173°; C9-O10-C11-C12 -176°	0.011
5	H25-O1-N2-C3 121°; O1-N2-C3-C4 -20°; C7-C8-C9-O10 87°; C8-C9-O10-C11 178°; C9-O10-C11-C12 -176°	0.045